Conformers (calculated, isolated molecules, atoms numbered as in the SMILES, hydrogens last, from a machine-learned potential, ±0.1 kcal/mol)

**CC(C)/C=N\C(=O)Cc1ccc([N+](=O)[O-])cc1**

conformer: shape | relative energy (kcal/mol)
1: C1-C2-C4-N5 -110°; C4-N5-C6-O7 73°; N5-C6-C8-C9 64°; C6-C8-C9-C10 -95°; C11-C12-N13-O14 0° | 0.00
2: C1-C2-C4-N5 130°; C4-N5-C6-O7 74°; N5-C6-C8-C9 144°; C6-C8-C9-C10 69°; C11-C12-N13-O14 1° | 2.22
3: C1-C2-C4-N5 -135°; C4-N5-C6-O7 -76°; N5-C6-C8-C9 -179°; C6-C8-C9-C10 101°; C11-C12-N13-O14 -2° | 2.36

**CC(C)CC(=O)/N=C/C#N**

1: C1-C2-C4-C5 -68°; C2-C4-C5-O6 -14°; C4-C5-N7-C8 -135° | 0.00
2: C1-C2-C4-C5 178°; C2-C4-C5-O6 109°; C4-C5-N7-C8 -136° | 0.37
3: C1-C2-C4-C5 -174°; C2-C4-C5-O6 70°; C4-C5-N7-C8 -131° | 0.76
4: C1-C2-C4-C5 63°; C2-C4-C5-O6 0°; C4-C5-N7-C8 -180° | 2.17

**CC(C)CC(=O)/N=C\C#N**

1: C1-C2-C4-C5 -169°; C2-C4-C5-O6 16°; C4-C5-N7-C8 107° | 0.00
2: C1-C2-C4-C5 -69°; C2-C4-C5-O6 -14°; C4-C5-N7-C8 97° | 0.10
3: C1-C2-C4-C5 170°; C2-C4-C5-O6 99°; C4-C5-N7-C8 110° | 0.44

**CC(C)CC(=O)/N=C/C(N)=O**

1: C1-C2-C4-C5 169°; C2-C4-C5-O6 -18°; C4-C5-N7-C8 -128°; N7-C8-C9-N10 0°; C8-C9-N10-H22 2° | 0.00
2: C1-C2-C4-C5 -169°; C2-C4-C5-O6 12°; C4-C5-N7-C8 -116°; N7-C8-C9-N10 1°; C8-C9-N10-H22 1° | 0.11
3: C1-C2-C4-C5 -61°; C2-C4-C5-O6 104°; C4-C5-N7-C8 -130°; N7-C8-C9-N10 -1°; C8-C9-N10-H22 3° | 0.56
4: C1-C2-C4-C5 62°; C2-C4-C5-O6 62°; C4-C5-N7-C8 -120°; N7-C8-C9-N10 0°; C8-C9-N10-H22 178° | 0.68

**CC(C)CC(=O)/N=C\C1CCC1**

1: C1-C2-C4-C5 67°; C2-C4-C5-O6 17°; C4-C5-N7-C8 110°; N7-C8-C9-C10 -145° | 0.00
2: C1-C2-C4-C5 57°; C2-C4-C5-O6 -115°; C4-C5-N7-C8 112°; N7-C8-C9-C10 -138° | 0.60
3: C1-C2-C4-C5 -69°; C2-C4-C5-O6 -7°; C4-C5-N7-C8 -116°; N7-C8-C9-C10 61° | 0.83
4: C1-C2-C4-C5 -69°; C2-C4-C5-O6 98°; C4-C5-N7-C8 108°; N7-C8-C9-C10 136° | 1.34

**CC(C)CC(=O)/N=C\CO**

1: C1-C2-C4-C5 -59°; C2-C4-C5-O6 106°; C4-C5-N7-C8 -115°; N7-C8-C9-O10 10°; C8-C9-O10-H23 -67°; hydrogen bond O10-H···O6 2.15 Å | 0.00
2: C1-C2-C4-C5 -170°; C2-C4-C5-O6 20°; C4-C5-N7-C8 128°; N7-C8-C9-O10 83°; C8-C9-O10-H23 -63°; hydrogen bond O10-H···O6 2.03 Å | 0.45
3: C1-C2-C4-C5 180°; C2-C4-C5-O6 115°; C4-C5-N7-C8 -127°; N7-C8-C9-O10 -83°; C8-C9-O10-H23 63°; hydrogen bond O10-H···O6 2.05 Å | 0.95
4: C1-C2-C4-C5 174°; C2-C4-C5-O6 -62°; C4-C5-N7-C8 128°; N7-C8-C9-O10 83°; C8-C9-O10-H23 -63°; hydrogen bond O10-H···O6 2.04 Å | 1.08
5: C1-C2-C4-C5 171°; C2-C4-C5-O6 122°; C4-C5-N7-C8 135°; N7-C8-C9-O10 83°; C8-C9-O10-H23 -65°; hydrogen bond O10-H···O6 2.03 Å | 1.13